## Computed reaction energies (isolated molecules, 298.15 K, from a machine-learned potential, ±0.03 eV)

reaction	type	ΔH (eV)
CC(=O)C1CC1Oc1ccccc1 + chlorine (ClCl) = CC(=O)C1(Cl)CC1Oc1ccccc1 + hydrogen chloride (Cl)	chlorination of a saturated carbon	-1.135
CC(=O)C1CC1S + hydrogen ([H][H]) = CC(O)C1CC1S	hydrogenation of the C=O bond	-0.512
CC(=O)C1CC1c1ccccc1 + hydrogen ([H][H]) = CC(O)C1CC1c1ccccc1	hydrogenation of the C=O bond	-0.502
CC(=O)CC1CC1OC(C)=O + methylamine (CN) = CN=C(C)CC1CC1OC(C)=O + water (O)	imine formation with methylamine	-0.061
CC(=O)CC1CC1S(C)(=O)=O + hydrogen cyanide (C#N) = CC(O)(C#N)CC1CC1S(C)(=O)=O	addition of hydrogen cyanide to the carbonyl group	-0.527
CC(=O)NC1CC1CC#N + water (O) = CC(=O)NC1CC1CC(N)=O	addition of water to the C≡N bond	-0.926